**Reaction energies, calculated (isolated molecules, 298.15 K, ±3 kJ/mol)**

reaction: heat of reaction (kJ/mol) | Gibbs energy of reaction (kJ/mol)
- O=CCc1cnc[nH]1 + chlorine (ClCl) ⇌ O=CCc1cnc(Cl)[nH]1 + hydrogen chloride (Cl): -114.7 | -112.8
- O=CCc1cnc[nH]1 + hydrogen peroxide (OO) ⇌ O=C(O)Cc1cnc[nH]1 + water (O): -371.3 | -365.3
- O=CCc1cnc[nH]1 + chlorine (ClCl) ⇌ O=CC(Cl)c1cnc[nH]1 + hydrogen chloride (Cl): -109.8 | -107.8
- O=CCc1cnc[nH]1 + nitric acid (O[N+](=O)[O-]) ⇌ O=CCc1cnc([N+](=O)[O-])[nH]1 + water (O): -110.3 | -104.2
- O=CCc1nnc[nH]1 + hydrogen cyanide (C#N) ⇌ N#CC(O)Cc1nnc[nH]1: -60.5 | -12.7
- O=CCc1nnc[nH]1 + methanol (CO) ⇌ COC(O)Cc1nnc[nH]1: -55.1 | -1.9
- O=CCc1nnc[nH]1 + methane (C) ⇌ acetaldehyde (CC=O) + Cc1nnc[nH]1: 12.0 | 1.4
- O=CCc1nnc[nH]1 + methane (C) ⇌ formaldehyde (C=O) + CCc1nnc[nH]1: 48.8 | 42.1
- O=CN(O)c1cnon1 + nitric acid (O[N+](=O)[O-]) ⇌ O=CN(O)c1nonc1[N+](=O)[O-] + water (O): -51.8 | -43.8
- O=CN(O)c1cnon1 + water (O) ⇌ formic acid (O=CO) + ONc1cnon1: 4.7 | 0.2
- O=CN(O)c1cnon1 + chlorine (ClCl) ⇌ O=CN(O)c1nonc1Cl + hydrogen chloride (Cl): -87.8 | -85.0
- O=CN(O)c1cnon1 + hydrogen peroxide (OO) ⇌ O=C(O)N(O)c1cnon1 + water (O): -336.4 | -328.5
- O=CN(O)c1nccs1 + water (O) ⇌ formic acid (O=CO) + ONc1nccs1: 10.9 | 4.5
- O=CN(O)c1nccs1 + nitric acid (O[N+](=O)[O-]) ⇌ O=CN(O)c1nc([N+](=O)[O-])cs1 + water (O): -107.6 | -102.3
- O=CN(O)c1nccs1 + hydrogen peroxide (OO) ⇌ O=C(O)N(O)c1nccs1 + water (O): -349.2 | -342.3
- O=CN(O)c1nccs1 + nitric acid (O[N+](=O)[O-]) ⇌ O=CN(O)c1ncc([N+](=O)[O-])s1 + water (O): -101.1 | -95.5
- O=CN1CCCNC1 + chlorine (ClCl) ⇌ O=CN1CCCNC1Cl + hydrogen chloride (Cl): -145.0 | -143.3
- O=CN1CCCNC1 + hydrogen peroxide (OO) ⇌ O=C(O)N1CCCNC1 + water (O): -344.2 | -338.4
- O=CN1CCCNC1 + chlorine (ClCl) ⇌ O=CN1CCC(Cl)NC1 + hydrogen chloride (Cl): -144.2 | -141.3
- O=CN1CCSC1 + hydrogen peroxide (OO) ⇌ O=CN1CCS(=O)C1 + water (O): -214.1 | -208.1
- O=CN1CCSC1 + chlorine (ClCl) ⇌ O=CN1CCSC1Cl + hydrogen chloride (Cl): -125.8 | -124.3
- O=CN1CCSC1 + chlorine (ClCl) ⇌ O=CN1CSCC1Cl + hydrogen chloride (Cl): -127.5 | -127.0
- O=CN1CCSC1 + hydrogen peroxide (OO) ⇌ O=C(O)N1CCSC1 + water (O): -347.6 | -341.9
- O=CNCc1cnns1 + water (O) ⇌ NCc1cnns1 + formic acid (O=CO): 27.5 | 20.8
- O=CNCc1cnns1 + chlorine (ClCl) ⇌ O=CNC(Cl)c1cnns1 + hydrogen chloride (Cl): -110.4 | -108.6
- O=CNCc1cnns1 + methane (C) ⇌ CNC=O + Cc1cnns1: 10.9 | -3.1
- O=CNCc1cnns1 + nitric acid (O[N+](=O)[O-]) ⇌ O=CNCc1snnc1[N+](=O)[O-] + water (O): -102.8 | -95.4
- O=CNNc1nnon1 + hydrogen peroxide (OO) ⇌ O=C(O)NNc1nnon1 + water (O): -350.7 | -344.6
- O=CNNc1nnon1 + water (O) ⇌ NNc1nnon1 + formic acid (O=CO): 5.3 | 1.0
- O=CNc1nnno1 + water (O) ⇌ Nc1nnno1 + formic acid (O=CO): -12.4 | -16.4
- O=CNc1nnno1 + hydrogen peroxide (OO) ⇌ O=C(O)Nc1nnno1 + water (O): -346.5 | -338.3
- O=COC1CCCC1 + water (O) ⇌ formic acid (O=CO) + hydroxycyclopentane (OC1CCCC1): 19.0 | 13.4
- O=COC1CCCC1 + chlorine (ClCl) ⇌ O=COC1(Cl)CCCC1 + hydrogen chloride (Cl): -123.4 | -118.6
- O=COC1CCCC1 + chlorine (ClCl) ⇌ O=COC1CCC(Cl)C1 + hydrogen chloride (Cl): -131.3 | -126.4
- O=COC1CCCC1 + hydrogen peroxide (OO) ⇌ O=C(O)OC1CCCC1 + water (O): -341.8 | -335.1
- O=CONC1CCSC1 + chlorine (ClCl) ⇌ O=CONC1CSC(Cl)C1 + hydrogen chloride (Cl): -123.0 | -120.6
- O=CONC1CCSC1 + chlorine (ClCl) ⇌ O=CONC1CSCC1Cl + hydrogen chloride (Cl): -125.2 | -122.0
- O=CONC1CCSC1 + hydrogen peroxide (OO) ⇌ O=CONC1CCS(=O)C1 + water (O): -218.4 | -212.5
- O=CONC1CCSC1 + hydrogen peroxide (OO) ⇌ O=C(O)ONC1CCSC1 + water (O): -338.8 | -332.1
- O=COc1c[nH]cn1 + nitric acid (O[N+](=O)[O-]) ⇌ O=COc1c[nH]c([N+](=O)[O-])n1 + water (O): -106.5 | -100.2
- O=COc1c[nH]cn1 + chlorine (ClCl) ⇌ O=COc1nc[nH]c1Cl + hydrogen chloride (Cl): -97.2 | -96.2
- O=COc1c[nH]cn1 + nitric acid (O[N+](=O)[O-]) ⇌ O=COc1nc[nH]c1[N+](=O)[O-] + water (O): -104.9 | -98.8
- O=COc1c[nH]cn1 + chlorine (ClCl) ⇌ O=COc1c[nH]c(Cl)n1 + hydrogen chloride (Cl): -111.8 | -109.6